Conformers, calculated (gas phase, atoms numbered as in the SMILES, hydrogens last, from a machine-learned potential, ±0.4 kJ/mol):

CC(=O)N[C@@H]1CC[C@@H]2[C@@H](O1)[C@H](NCc1nnn[nH]1)CC[C@H]2F:

| conformer | shape | energy above the lowest (kJ/mol) |
| --- | --- | --- |
| 1 | C1-C2-N4-C5 -172°; C2-N4-C5-C6 -168°; C9-C11-N12-C13 89°; C11-N12-C13-C14 -167°; N12-C13-C14-N15 -90°; N4 on C5 equatorial; C21 on C8 equatorial; C11 on C9 equatorial; C7 on C8 equatorial; O10 on C9 equatorial; N12 on C11 equatorial; F22 on C21 equatorial; hydrogen bond N18-H···O3 1.86 Å | 0.0 |
| 2 | C1-C2-N4-C5 -170°; C2-N4-C5-C6 -167°; C9-C11-N12-C13 60°; C11-N12-C13-C14 60°; N12-C13-C14-N15 39°; hydrogen bond N18-H···O3 1.85 Å | 10.4 |
| 3 | C1-C2-N4-C5 -170°; C2-N4-C5-C6 -172°; C9-C11-N12-C13 144°; C11-N12-C13-C14 -75°; N12-C13-C14-N15 150°; hydrogen bond N18-H···O3 2.05 Å | 20.6 |
| 4 | C1-C2-N4-C5 -171°; C2-N4-C5-C6 -165°; C9-C11-N12-C13 61°; C11-N12-C13-C14 61°; N12-C13-C14-N15 98°; hydrogen bond N18-H···O10 1.95 Å | 20.6 |
| 5 | C1-C2-N4-C5 -172°; C2-N4-C5-C6 -166°; C9-C11-N12-C13 -56°; C11-N12-C13-C14 160°; N12-C13-C14-N15 87°; hydrogen bond N18-H···O3 1.82 Å | 34.9 |

CC(=O)N[C@@H]1CC[C@@H]2[C@H](O1)[C@@H](NCc1nnn[nH]1)CC[C@H]2F:

| conformer | shape | energy above the lowest (kJ/mol) |
| --- | --- | --- |
| 1 | C1-C2-N4-C5 -173°; C2-N4-C5-C6 -163°; C9-C11-N12-C13 -166°; C11-N12-C13-C14 173°; N12-C13-C14-N15 125°; hydrogen bond N18-H···O3 1.85 Å | 0.0 |
| 2 | C1-C2-N4-C5 -164°; C2-N4-C5-C6 -81°; C9-C11-N12-C13 -152°; C11-N12-C13-C14 78°; N12-C13-C14-N15 38°; N4 on C5 equatorial; C21 on C8 equatorial; C11 on C9 axial; C7 on C8 axial; O10 on C9 equatorial; N12 on C11 equatorial; F22 on C21 axial; hydrogen bond N12-H···O10 2.28 Å | 12.3 |
| 3 | C1-C2-N4-C5 163°; C2-N4-C5-C6 59°; C9-C11-N12-C13 64°; C11-N12-C13-C14 -121°; N12-C13-C14-N15 -134°; N4 on C5 equatorial; C21 on C8 equatorial; C11 on C9 axial; C7 on C8 axial; O10 on C9 equatorial; N12 on C11 equatorial; F22 on C21 axial; hydrogen bond N18-H···O10 1.81 Å | 13.6 |
| 4 | C1-C2-N4-C5 175°; C2-N4-C5-C6 73°; C9-C11-N12-C13 87°; C11-N12-C13-C14 -55°; N12-C13-C14-N15 121°; hydrogen bond N18-H···O3 1.84 Å | 24.6 |

CC(=O)N[C@@H]1CC[C@H]2[C@@H](O1)[C@@H](NCc1nnn[nH]1)CC[C@@H]2F:

| conformer | shape | energy above the lowest (kJ/mol) |
| --- | --- | --- |
| 1 | C1-C2-N4-C5 -170°; C2-N4-C5-C6 -168°; C9-C11-N12-C13 -60°; C11-N12-C13-C14 172°; N12-C13-C14-N15 84°; N4 on C5 equatorial; C21 on C8 axial; C11 on C9 equatorial; C7 on C8 equatorial; O10 on C9 axial; N12 on C11 equatorial; F22 on C21 equatorial; hydrogen bond N18-H···O3 1.84 Å | 0.0 |
| 2 | C1-C2-N4-C5 177°; C2-N4-C5-C6 57°; C9-C11-N12-C13 -67°; C11-N12-C13-C14 96°; N12-C13-C14-N15 -166°; N4 on C5 equatorial; C21 on C8 axial; C11 on C9 equatorial; C7 on C8 equatorial; O10 on C9 axial; N12 on C11 equatorial; F22 on C21 equatorial; hydrogen bond N18-H···O10 2.15 Å | 7.9 |
| 3 | C1-C2-N4-C5 -173°; C2-N4-C5-C6 -162°; C9-C11-N12-C13 -180°; C11-N12-C13-C14 74°; N12-C13-C14-N15 -144°; N4 on C5 equatorial; C21 on C8 axial; C11 on C9 equatorial; C7 on C8 equatorial; O10 on C9 axial; N12 on C11 equatorial; F22 on C21 equatorial | 15.4 |
| 4 | C1-C2-N4-C5 -175°; C2-N4-C5-C6 -164°; C9-C11-N12-C13 -84°; C11-N12-C13-C14 63°; N12-C13-C14-N15 -115°; hydrogen bond N18-H···O3 1.86 Å | 18.5 |
| 5 | C1-C2-N4-C5 -177°; C2-N4-C5-C6 -160°; C9-C11-N12-C13 89°; C11-N12-C13-C14 -164°; N12-C13-C14-N15 -83°; hydrogen bond N18-H···O3 1.86 Å | 28.0 |